**Computed geometry and vibrations (isolated molecules, Å, at the energy minimum)**

CP(C)Cc1c(Cl)cncc1O[C@@](C)(F)OC[P@@](C)CF, C13H20ClF2NO2P2

Harmonic vibrations (cm^-1): 20, 34, 41, 57, 63, 68, 78, 96, 107, 129, 136, 171, 178, 179, 186, 200, 209, 212, 219, 223, 234, 234, 269, 278, 296, 308, 338, 343, 398, 406, 416, 482, 506, 533, 550, 578, 592, 622, 674, 681, 710, 717, 729, 731, 744, 772, 792, 798, 810, 834, 841, 882, 898, 903, 915, 923, 941, 945, 951, 962, 968, 1002, 1029, 1080, 1142, 1171, 1179, 1201, 1210, 1233, 1245, 1255, 1265, 1289, 1307, 1316, 1317, 1327, 1332, 1334, 1352, 1430, 1446, 1458, 1465, 1466, 1469, 1474, 1476, 1479, 1482, 1486, 1490, 1498, 1507, 1599, 1620, 3025, 3027, 3036, 3049, 3056, 3056, 3073, 3114, 3115, 3116, 3118, 3119, 3124, 3126, 3126, 3131, 3164, 3169, 3190, 3237
Zero-point energy: 835.7 kJ/mol
Entropy at 298.15 K (vibrations below 60 cm^-1 counted as 60): 690.7 J/(mol K)
Rotational constants (GHz): 0.284, 0.191, 0.184

41
C13H20ClF2NO2P2
H 0.71 4.50 0.22
H -0.93 -2.49 -3.46
H -4.23 -1.57 0.99
C -2.70 -0.14 1.43
C 3.13 -1.07 1.47
H 3.23 -0.12 0.96
H 0.05 1.36 2.60
O 1.54 -2.05 -0.10
H -0.49 4.29 1.51
H 1.78 -0.03 -0.60
H -0.12 -3.25 -2.07
H -1.96 1.66 -0.96
H -2.20 3.17 -0.07
F 1.08 -2.62 -3.57
C 0.38 3.85 1.03
C -0.52 -1.04 1.51
H 3.24 -0.91 2.54
C -3.17 -1.41 1.14
H 3.89 -1.76 1.12
H -0.40 0.42 -3.93
H 1.19 3.78 1.76
H 2.34 -1.23 -1.79
Cl -3.85 1.15 1.55
C 0.43 0.30 -3.23
C 1.78 -1.68 1.21
H 1.30 -0.07 -3.76
H 0.65 1.27 -2.79
C 1.57 -0.99 -1.06
O 0.82 -0.80 1.71
C -1.48 2.58 -0.63
H -0.44 -3.17 1.19
H -1.51 2.12 2.25
P 0.02 2.18 0.34
C -1.07 -2.29 1.25
P -0.09 -0.84 -1.88
H -1.18 3.13 -1.52
N -2.37 -2.47 1.06
C -0.75 1.44 1.87
C -1.34 0.09 1.61
C -0.06 -2.44 -2.79
F 1.70 -2.86 1.90

CP(C)Cc1cccc(Sc2cnc[nH]2)n1, C11H14N3PS

Harmonic vibrations (cm^-1): 18, 42, 43, 82, 92, 117, 165, 184, 189, 207, 211, 237, 262, 278, 286, 307, 354, 430, 461, 514, 557, 600, 613, 661, 675, 681, 689, 729, 740, 763, 777, 815, 839, 843, 861, 886, 903, 918, 924, 944, 966, 998, 1004, 1008, 1102, 1111, 1145, 1164, 1165, 1175, 1198, 1224, 1265, 1275, 1307, 1316, 1331, 1346, 1428, 1436, 1452, 1466, 1468, 1472, 1477, 1482, 1484, 1559, 1610, 1624, 3016, 3023, 3025, 3062, 3111, 3111, 3125, 3132, 3188, 3201, 3210, 3257, 3262, 3593
Zero-point energy: 617.7 kJ/mol
Entropy at 298.15 K (vibrations below 60 cm^-1 counted as 60): 536.3 J/(mol K)
Rotational constants (GHz): 0.494, 0.432, 0.247

30
C11H14N3PS
H -0.97 -2.54 -3.74
H 1.48 0.06 -1.58
N 0.97 -2.80 -2.86
C -0.15 -2.09 -3.20
C -1.49 1.13 -1.46
N 1.19 -0.70 -2.17
C -0.05 -0.79 -2.77
H -3.36 1.99 -2.08
C 1.74 -1.93 -2.23
C -2.67 1.85 -1.27
H -0.31 0.66 2.68
C -0.86 1.38 0.74
C -2.93 2.34 0.00
H -3.83 2.89 0.20
H 0.63 2.03 2.12
H 2.69 -2.15 -1.78
H -2.19 2.46 2.03
H 1.36 -2.43 1.04
C 2.39 -0.21 2.84
H 3.17 -0.96 2.74
H 1.70 -0.51 3.63
H 2.86 0.73 3.11
C -2.02 2.10 1.02
C 0.64 -1.62 1.17
N -0.60 0.91 -0.49
C 0.17 1.09 1.80
S -1.11 0.55 -3.09
H 0.07 -1.79 2.08
P 1.53 -0.02 1.22
H -0.04 -1.64 0.31

CP(C)Cc1cncc2nc[nH]c12, C9H12N3P

Harmonic vibrations (cm^-1): 40, 50, 92, 166, 182, 197, 207, 221, 254, 260, 288, 300, 460, 488, 545, 563, 614, 620, 662, 687, 691, 736, 750, 787, 802, 837, 876, 882, 891, 912, 941, 954, 961, 969, 1062, 1109, 1133, 1173, 1220, 1238, 1293, 1305, 1319, 1328, 1334, 1360, 1424, 1447, 1462, 1466, 1470, 1476, 1480, 1500, 1529, 1632, 1659, 3013, 3026, 3028, 3066, 3116, 3116, 3128, 3131, 3158, 3186, 3253, 3621
Zero-point energy: 527.2 kJ/mol
Entropy at 298.15 K (vibrations below 60 cm^-1 counted as 60): 460.6 J/(mol K)
Rotational constants (GHz): 1.286, 0.496, 0.402

25
C9H12N3P
C 2.79 -0.18 -0.31
N 1.55 1.62 -0.11
H -3.52 1.63 -0.72
H -2.23 -1.37 1.43
H -3.95 1.34 0.96
H 3.19 2.87 0.45
P -1.61 0.84 0.56
H -2.12 -0.15 2.71
H -1.10 0.55 -1.77
C 2.86 1.88 0.17
H 0.04 -2.61 -1.22
C 3.04 -1.53 -0.56
N 2.06 -2.37 -0.87
C 1.47 0.28 -0.41
H 4.04 -1.93 -0.50
H -1.65 -0.97 -1.08
H 0.76 2.23 0.06
N 3.65 0.85 0.04
C -3.39 0.95 0.12
C -1.66 -0.51 1.79
C 0.42 -0.57 -0.75
H -0.65 -0.83 2.02
C -1.00 -0.11 -0.91
H -3.80 -0.03 -0.15
C 0.80 -1.88 -0.96

CP(C)N(B(O)O)C(=O)c1c(N)nn(C(F)(F)F)c1CCCO, C10H17BF3N4O4P

Harmonic vibrations (cm^-1): 20, 29, 32, 40, 51, 63, 68, 82, 85, 96, 129, 136, 158, 174, 181, 207, 212, 232, 236, 252, 264, 277, 297, 313, 318, 330, 339, 366, 390, 406, 416, 445, 464, 495, 522, 538, 548, 564, 598, 613, 637, 653, 684, 696, 707, 720, 747, 757, 792, 813, 825, 836, 837, 856, 883, 895, 917, 976, 992, 999, 1044, 1060, 1084, 1095, 1103, 1137, 1140, 1162, 1195, 1214, 1219, 1230, 1279, 1292, 1316, 1318, 1326, 1330, 1360, 1364, 1390, 1408, 1436, 1453, 1457, 1468, 1475, 1478, 1486, 1496, 1505, 1514, 1530, 1559, 1615, 1660, 1676, 2988, 3037, 3039, 3041, 3065, 3077, 3118, 3121, 3122, 3131, 3146, 3169, 3558, 3579, 3668, 3858, 3860
Zero-point energy: 793.5 kJ/mol
Entropy at 298.15 K (vibrations below 60 cm^-1 counted as 60): 700.9 J/(mol K)
Rotational constants (GHz): 0.339, 0.160, 0.152

40
C10H17BF3N4O4P
H -2.17 -4.34 -0.83
N -1.65 0.96 -1.98
H -2.36 0.74 0.76
C -1.79 -2.48 -0.39
C -1.75 -0.06 0.35
F -3.69 1.35 -1.13
H -0.98 -0.30 1.08
F -3.57 0.11 -2.88
C 0.44 1.25 3.05
H 2.36 3.41 2.15
H -3.43 -1.12 -0.55
H 3.18 2.58 0.84
H 1.34 0.87 -4.32
C 1.41 -0.35 -0.51
O 3.34 -1.82 1.02
H -0.92 -2.65 0.25
C -1.05 0.40 -0.89
N 1.66 0.01 0.81
H 3.51 -1.08 3.25
N 1.52 0.73 -3.34
N -0.79 1.11 -3.05
H 3.14 -1.87 0.07
F -3.19 2.21 -3.03
O 2.85 -0.49 2.88
C 2.62 2.43 1.75
C -2.61 -1.32 0.13
H -3.05 -1.61 1.09
O 2.12 -1.14 -1.13
H -0.41 0.58 3.03
H 0.10 2.21 3.44
C 0.27 0.24 -1.24
P 1.05 1.58 1.36
H 2.14 -0.04 -3.16
O -2.64 -3.62 -0.41
H -1.42 -2.25 -1.40
H 1.21 0.84 3.71
H 3.22 1.89 2.48
C -3.02 1.16 -2.26
C 0.36 0.67 -2.59
B 2.65 -0.80 1.57

CP(C)N(B(O)O)C(=O)c1cc2c(cc1N)OCCC2, C12H18BN2O4P

Harmonic vibrations (cm^-1): 30, 40, 54, 71, 76, 102, 112, 137, 154, 172, 194, 199, 213, 232, 247, 271, 300, 318, 330, 346, 360, 378, 401, 420, 455, 465, 467, 504, 516, 527, 547, 595, 617, 648, 663, 672, 697, 705, 717, 731, 751, 783, 790, 835, 839, 859, 882, 882, 904, 916, 942, 962, 971, 988, 1004, 1062, 1072, 1095, 1110, 1119, 1128, 1192, 1211, 1233, 1250, 1281, 1301, 1312, 1314, 1322, 1328, 1352, 1362, 1376, 1385, 1421, 1455, 1464, 1471, 1475, 1476, 1484, 1488, 1496, 1519, 1540, 1601, 1635, 1678, 1697, 3023, 3028, 3037, 3039, 3049, 3084, 3104, 3119, 3124, 3128, 3144, 3160, 3174, 3188, 3559, 3691, 3760, 3858
Zero-point energy: 801.3 kJ/mol
Entropy at 298.15 K (vibrations below 60 cm^-1 counted as 60): 606.5 J/(mol K)
Rotational constants (GHz): 0.578, 0.186, 0.166

38
C12H18BN2O4P
P 2.88 -0.21 2.44
H -3.05 -2.68 -2.39
C -1.18 -0.73 -1.59
C -1.03 -1.92 -2.51
C 3.16 1.23 3.52
N 1.92 0.39 1.11
H 0.59 -1.11 -0.49
H -1.24 2.49 1.89
C -2.45 1.21 -0.84
H 3.75 0.89 4.37
C -1.53 1.47 0.17
O 0.31 1.38 2.41
C 1.66 -1.15 3.41
C -2.99 -0.98 -3.67
H 4.17 -0.42 0.44
C -0.38 0.64 0.27
H -3.32 1.83 -0.96
C 0.62 0.86 1.34
H 1.22 1.57 -1.10
H -0.31 -1.70 -3.30
H -0.64 -2.77 -1.95
O 3.87 0.06 -0.34
H 2.22 1.67 3.86
H -2.32 -0.51 -4.40
H -3.95 -1.15 -4.15
H 1.29 -1.99 2.82
H 2.18 -1.56 4.28
H -2.27 -2.97 -3.94
H 3.74 1.97 2.98
C -2.28 0.13 -1.71
B 2.63 0.57 -0.17
O -3.26 -0.04 -2.63
H -2.62 2.95 1.00
C -2.38 -2.25 -3.13
O 2.13 1.28 -1.22
H 0.83 -0.54 3.75
N -1.70 2.56 0.99
C -0.26 -0.45 -0.60

CP(C)N(C#CCCS(C)(=O)=O)C(=O)[C@@H]1CCCO1, C12H20NO4PS

Harmonic vibrations (cm^-1): 12, 14, 25, 42, 46, 56, 74, 79, 100, 128, 147, 183, 199, 211, 213, 225, 228, 255, 265, 277, 290, 315, 328, 336, 361, 373, 444, 454, 461, 497, 512, 546, 576, 664, 674, 678, 693, 724, 755, 793, 828, 832, 849, 881, 894, 902, 916, 926, 938, 950, 963, 973, 983, 990, 1001, 1056, 1076, 1101, 1126, 1161, 1185, 1200, 1212, 1246, 1248, 1272, 1310, 1313, 1320, 1330, 1334, 1337, 1352, 1363, 1371, 1388, 1392, 1415, 1448, 1458, 1462, 1464, 1469, 1470, 1474, 1482, 1484, 1501, 1534, 1744, 2323, 3029, 3029, 3033, 3048, 3054, 3061, 3065, 3072, 3076, 3093, 3110, 3118, 3121, 3129, 3133, 3134, 3137, 3150, 3158, 3176
Zero-point energy: 828.0 kJ/mol
Entropy at 298.15 K (vibrations below 60 cm^-1 counted as 60): 651.6 J/(mol K)
Rotational constants (GHz): 0.394, 0.213, 0.155

39
C12H20NO4PS
H 2.90 2.89 -2.41
S 3.54 1.20 -1.04
C -0.72 -2.01 -0.13
H -0.67 -1.73 -1.18
O 4.71 1.97 -0.73
H -4.64 2.23 0.68
C 1.01 -2.99 1.11
C 2.33 2.35 -1.65
C -3.96 1.47 0.29
C -0.63 0.75 -0.47
C 2.89 0.56 0.47
H -1.62 3.14 0.05
H -4.49 0.52 0.24
H -0.78 -3.47 2.21
C 0.13 1.20 -1.29
O 3.62 0.12 -1.99
H 1.51 -2.70 2.03
H 1.39 0.92 -2.94
H -2.33 3.67 1.59
C -0.25 -3.82 1.33
O -2.64 -1.51 1.26
O 0.57 -1.79 0.46
H 3.68 -0.06 0.87
H -3.63 1.76 -0.71
C 1.08 1.72 -2.27
H -0.04 -4.88 1.44
N -1.50 0.27 0.45
H 1.99 -0.02 0.28
H -0.68 -4.06 -0.77
C -1.05 -3.48 0.07
P -2.54 1.31 1.44
H 2.69 1.40 1.14
H -0.73 2.92 1.57
H 0.59 2.47 -2.88
C -1.71 -1.10 0.58
H 1.71 -3.51 0.46
H 2.10 3.05 -0.85
H -2.11 -3.65 0.19
C -1.72 2.91 1.11